Bond dissociation enthalpies, computed (isolated molecules, 298.15 K, some bonds left out, machine-learned potential, ±0.02 eV):

**CCCC(=O)NCC(C)=O**

bond,radicals formed,bond dissociation enthalpy (eV)
C-C,[CH2]NC(=O)CCC + C[C]=O,3.410
C-C,[CH2]C + [CH2]C(=O)NCC(C)=O,3.718
C-C,CCCC(=O)NC[C]=O + [CH3],3.772
C-C,[CH2]CC + CC(=O)CN[C]=O,3.850
C-C,[CH3] + [CH2]CC(=O)NCC(C)=O,3.898
C-N,CCCC([NH])=O + [CH2]C(C)=O,3.980
C-H,CC[CH]C(=O)NCC(C)=O + [H],4.095
C-H,[CH2]C(=O)CNC(=O)CCC + [H],4.176
C-N,CCC[C]=O + CC(=O)C[NH],4.241
C-H,C[CH]CC(=O)NCC(C)=O + [H],4.302
C-H,[CH2]CCC(=O)NCC(C)=O + [H],4.410
N-H,CCCC(=O)[N]CC(C)=O + [H],4.764

**CCCC(=O)NCC(N)=O**

bond,radicals formed,bond dissociation enthalpy (eV)
C-C,[CH2]NC(=O)CCC + N[C]=O,3.594
C-H,CCCC(=O)N[CH]C(N)=O + [H],3.706
C-C,[CH2]C + [CH2]C(=O)NCC(N)=O,3.730
C-C,[CH2]CC + NC(=O)CN[C]=O,3.887
C-C,[CH3] + [CH2]CC(=O)NCC(N)=O,3.902
C-H,CC[CH]C(=O)NCC(N)=O + [H],4.096
C-N,CCCC([NH])=O + [CH2]C(N)=O,4.105
C-N,CCC[C]=O + [NH]CC(N)=O,4.185
C-H,C[CH]CC(=O)NCC(N)=O + [H],4.323
C-N,CCCC(=O)NC[C]=O + [NH2],4.405
C-H,[CH2]CCC(=O)NCC(N)=O + [H],4.409
N-H,CCCC(=O)[N]CC(N)=O + [H],4.727
N-H,CCCC(=O)NCC([NH])=O + [H],4.946

**CCCC(=O)NCC=O**

bond,radicals formed,bond dissociation enthalpy (eV)
C-C,[CH2]NC(=O)CCC + [CH]=O,3.379
C-H,CCCC(=O)N[CH]C=O + [H],3.461
C-C,[CH2]C + [CH2]C(=O)NCC=O,3.717
C-C,[CH2]CC + O=[C]NCC=O,3.859
C-N,CCCC([NH])=O + [CH2]C=O,3.893
C-C,[CH3] + [CH2]CC(=O)NCC=O,3.906
C-H,CCCC(=O)NC[C]=O + [H],3.947
C-H,CC[CH]C(=O)NCC=O + [H],4.092
C-N,CCC[C]=O + [NH]CC=O,4.234
C-H,C[CH]CC(=O)NCC=O + [H],4.303
C-H,[CH2]CCC(=O)NCC=O + [H],4.411
N-H,CCCC(=O)[N]CC=O + [H],4.786

**CCCC(=O)NCCO**

bond,radicals formed,bond dissociation enthalpy (eV)
C-C,[CH2]NC(=O)CCC + [CH2]O,3.584
C-C,[CH2]C + [CH2]C(=O)NCCO,3.735
C-C,[CH2]CC + O=[C]NCCO,3.868
C-C,[CH3] + [CH2]CC(=O)NCCO,3.919
C-H,CCCC(=O)NC[CH]O + [H],4.008
C-H,CCCC(=O)N[CH]CO + [H],4.094
C-H,CC[CH]C(=O)NCCO + [H],4.095
C-O,[CH2]CNC(=O)CCC + [OH],4.208
C-N,CCC[C]=O + [NH]CCO,4.212
C-N,CCCC([NH])=O + [CH2]CO,4.271
C-H,C[CH]CC(=O)NCCO + [H],4.289
C-H,[CH2]CCC(=O)NCCO + [H],4.411
O-H,CCCC(=O)NCC[O] + [H],4.626
N-H,CCCC(=O)[N]CCO + [H],4.667

**CCCC(=O)NCN**

bond,radicals formed,bond dissociation enthalpy (eV)
C-N,[CH2]NC(=O)CCC + [NH2],3.593
C-C,[CH2]C + [CH2]C(=O)NCN,3.712
C-C,[CH2]CC + NCN[C]=O,3.810
C-C,[CH3] + [CH2]CC(=O)NCN,3.887
C-N,CCCC([NH])=O + [CH2]N,4.001
C-H,CCCC(=O)N[CH]N + [H],4.056
C-H,CC[CH]C(=O)NCN + [H],4.141
C-N,CCC[C]=O + [NH]CN,4.193
C-H,C[CH]CC(=O)NCN + [H],4.311
C-H,[CH2]CCC(=O)NCN + [H],4.412
N-H,CCCC(=O)NC[NH] + [H],4.412
N-H,CCCC(=O)[N]CN + [H],4.685

**CCCC(=O)NCN(C)C**

bond,radicals formed,bond dissociation enthalpy (eV)
C-N,[CH2]NC(=O)CCC + C[N]C,3.283
C-N,CCCC(=O)NC[N]C + [CH3],3.448
C-C,[CH2]C + [CH2]C(=O)NCN(C)C,3.719
C-C,[CH2]CC + CN(C)CN[C]=O,3.785
C-C,[CH3] + [CH2]CC(=O)NCN(C)C,3.907
C-N,CCCC([NH])=O + [CH2]N(C)C,3.915
C-H,[CH2]N(C)CNC(=O)CCC + [H],4.034
C-H,CCCC(=O)N[CH]N(C)C + [H],4.038
C-H,CC[CH]C(=O)NCN(C)C + [H],4.088
C-N,CCC[C]=O + CN(C)C[NH],4.204
C-H,C[CH]CC(=O)NCN(C)C + [H],4.306
C-H,[CH2]CCC(=O)NCN(C)C + [H],4.403
N-H,CCCC(=O)[N]CN(C)C + [H],4.654